**Computed electron affinities of radicals (isolated molecules, 298.15 K, machine-learned potential, ±0.5 kcal/mol)**

radical: anion | electron affinity (kcal/mol)
CC(=O)N[C](N)C(=O)OCC#N: CC(=O)N[C-](N)C(=O)OCC#N | 38.5
CC(=O)NC([NH])C(=O)OCC#N: CC(=O)NC([NH-])C(=O)OCC#N | 49.6
CC(=O)NC(N)C(=O)O[CH]C#N: CC(=O)NC(N)C(=O)O[CH-]C#N | 50.0
[CH2]C(=O)NC(N)C(=O)OCC#N: [CH2-]C(=O)NC(N)C(=O)OCC#N | 54.0
CC(=O)[N]C(N)C(=O)OCC#N: CC(=O)[N-]C(N)C(=O)OCC#N | 79.0